# Conformers, calculated (isolated molecules, atoms numbered as in the SMILES, hydrogens last, from a machine-learned potential, ±0.4 kJ/mol)

## COC(=O)[C@@H]1C[C@H](C)[C@@H](C(N)=O)C1

| conformer | shape | relative energy (kJ/mol) |
| --- | --- | --- |
| 1 | C1-O2-C3-O4 -1°; O2-C3-C5-C6 -84°; C7-C9-C10-N11 -125°; C9-C10-N11-H25 -175° | 0.0 |
| 2 | C1-O2-C3-O4 -1°; O2-C3-C5-C6 -82°; C7-C9-C10-N11 -127°; C9-C10-N11-H25 -175° | 0.0 |
| 3 | C1-O2-C3-O4 -1°; O2-C3-C5-C6 -85°; C7-C9-C10-N11 -121°; C9-C10-N11-H25 -177° | 0.1 |

## COC(=O)[C@H]1C[C@H](C)C[C@@H](Cc2onnc2S(=O)(=O)NC(C)C)N1

| conformer | shape | relative energy (kJ/mol) |
| --- | --- | --- |
| 1 | C1-O2-C3-O4 0°; O2-C3-C5-C6 37°; C9-C10-C11-C12 67°; C10-C11-C12-O13 91°; N15-C16-S17-O18 -70°; C3 on C5 equatorial; C8 on C7 axial; C11 on C10 equatorial | 0.0 |
| 2 | C1-O2-C3-O4 -1°; O2-C3-C5-C6 40°; C9-C10-C11-C12 -66°; C10-C11-C12-O13 -69°; N15-C16-S17-O18 -59°; C3 on C5 equatorial; C8 on C7 axial; C11 on C10 equatorial | 0.6 |
| 3 | C1-O2-C3-O4 0°; O2-C3-C5-C6 31°; C9-C10-C11-C12 60°; C10-C11-C12-O13 -93°; N15-C16-S17-O18 62°; C3 on C5 equatorial; C8 on C7 axial; C11 on C10 equatorial | 1.0 |
| 4 | C1-O2-C3-O4 0°; O2-C3-C5-C6 39°; C9-C10-C11-C12 -66°; C10-C11-C12-O13 -78°; N15-C16-S17-O18 -167°; C3 on C5 equatorial; C8 on C7 axial; C11 on C10 equatorial | 3.2 |
| 5 | C1-O2-C3-O4 0°; O2-C3-C5-C6 49°; C9-C10-C11-C12 35°; C10-C11-C12-O13 -128°; N15-C16-S17-O18 -26°; C3 on C5 equatorial; C8 on C7 axial; C11 on C10 equatorial; hydrogen bond N20-H···N24 2.01 Å | 4.7 |

## COC(=O)[C@H]1C[C@@H](C)C[C@@H](Cc2onnc2S(=O)(=O)NC(C)C)N1

| conformer | shape | relative energy (kJ/mol) |
| --- | --- | --- |
| 1 | C1-O2-C3-O4 -1°; O2-C3-C5-C6 45°; C9-C10-C11-C12 67°; C10-C11-C12-O13 -79°; N15-C16-S17-O18 -63°; C3 on C5 equatorial; C8 on C7 equatorial; C11 on C10 equatorial | 0.0 |
| 2 | C1-O2-C3-O4 -7°; O2-C3-C5-C6 -171°; C9-C10-C11-C12 64°; C10-C11-C12-O13 -95°; N15-C16-S17-O18 -162°; C3 on C5 equatorial; C8 on C7 equatorial; C11 on C10 equatorial | 10.5 |
| 3 | C1-O2-C3-O4 -1°; O2-C3-C5-C6 39°; C9-C10-C11-C12 -174°; C10-C11-C12-O13 -102°; N15-C16-S17-O18 -162°; C3 on C5 equatorial; C8 on C7 equatorial; C11 on C10 equatorial | 15.0 |
| 4 | C1-O2-C3-O4 1°; O2-C3-C5-C6 86°; C9-C10-C11-C12 -60°; C10-C11-C12-O13 -79°; N15-C16-S17-O18 -170°; C3 on C5 equatorial; C8 on C7 equatorial; C11 on C10 equatorial | 17.8 |
| 5 | C1-O2-C3-O4 0°; O2-C3-C5-C6 35°; C9-C10-C11-C12 65°; C10-C11-C12-O13 -89°; N15-C16-S17-O18 -174°; C3 on C5 equatorial; C8 on C7 equatorial; C11 on C10 equatorial | 19.2 |

## COC(=O)[C@H]1C[C@H](C)CCO1

| conformer | shape | relative energy (kJ/mol) |
| --- | --- | --- |
| 1 | C1-O2-C3-O4 1°; O2-C3-C5-C6 -96°; C3 on C5 equatorial; C8 on C7 axial | 0.0 |
| 2 | C1-O2-C3-O4 1°; O2-C3-C5-C6 76°; C3 on C5 equatorial; C8 on C7 axial | 0.3 |
| 3 | C1-O2-C3-O4 1°; O2-C3-C5-C6 74° | 13.0 |
| 4 | C1-O2-C3-O4 1°; O2-C3-C5-C6 -94° | 14.9 |
| 5 | C1-O2-C3-O4 2°; O2-C3-C5-C6 -92° | 15.9 |

## COC(=O)[C@H]1C[C@H](/C=N/O)S1

| conformer | shape | relative energy (kJ/mol) |
| --- | --- | --- |
| 1 | C1-O2-C3-O4 -3°; O2-C3-C5-C6 174°; C6-C7-C8-N9 134°; C8-N9-O10-H20 -180° | 0.0 |
| 2 | C1-O2-C3-O4 -2°; O2-C3-C5-C6 172°; C6-C7-C8-N9 5°; C8-N9-O10-H20 -180° | 3.7 |
| 3 | C1-O2-C3-O4 -2°; O2-C3-C5-C6 -179°; C6-C7-C8-N9 6°; C8-N9-O10-H20 -179° | 3.9 |
| 4 | C1-O2-C3-O4 3°; O2-C3-C5-C6 -24°; C6-C7-C8-N9 133°; C8-N9-O10-H20 -180° | 4.1 |

## COC(=O)[C@H]1C[C@@H](/C=N/O)S1

| conformer | shape | relative energy (kJ/mol) |
| --- | --- | --- |
| 1 | C1-O2-C3-O4 -2°; O2-C3-C5-C6 -179°; C6-C7-C8-N9 -134°; C8-N9-O10-H20 -180° | 0.0 |
| 2 | C1-O2-C3-O4 -2°; O2-C3-C5-C6 -176°; C6-C7-C8-N9 -8°; C8-N9-O10-H20 -179° | 6.4 |
| 3 | C1-O2-C3-O4 0°; O2-C3-C5-C6 24°; C6-C7-C8-N9 -7°; C8-N9-O10-H20 -179° | 12.5 |